Calculated reaction enthalpies from bond strengths (isolated molecules, 298.15 K, bond dissociation enthalpies in kJ/mol, from a machine-learned potential, ±3 kJ/mol):

COCOc1cccc(Cc2ccccc2)c1 + chlorine (ClCl) → COCOc1cccc(CCl)c1 + chlorobenzene (Clc1ccccc1)
Broken: C-C in COCOc1cccc(Cc2ccccc2)c1 379.7, Cl-Cl in chlorine (ClCl) 242.0
Formed: C-Cl in COCOc1cccc(CCl)c1 299.8, C-Cl in chlorobenzene (Clc1ccccc1) 405.4
ΔH = 621.7 - 705.2 = -83.5 kJ/mol